**Calculated heats of reaction (gas phase, 298.15 K, machine-learned potential, ±3 kJ/mol)**

reaction: type; ΔH (kJ/mol); Gibbs energy of reaction (kJ/mol)
CC(=O)Nc1cccnc1C(C)C + ClCl (chlorine) ⇌ CC(=O)Nc1c(Cl)ccnc1C(C)C + Cl (hydrogen chloride): chlorination of the aromatic ring; -120; -117